## Conformers, calculated (isolated molecules, atoms numbered as in the SMILES, hydrogens last, ±0.4 kJ/mol)

### OCCS[C@]1(F)O[C@H](Br)S[C@]2(OCBr)NCS[C@@H]21

conformer,shape,relative energy (kJ/mol)
1,H19-O1-C2-C3 -67°; O1-C2-C3-S4 57°; C2-C3-S4-C5 93°; C3-S4-C5-F6 65°; S10-C11-O12-C13 -64°; S4 on C5 equatorial; F6 on C5 axial; Br9 on C8 equatorial; O12 on C11 axial; N15 on C11 equatorial; S17 on C18 axial,0.0
2,H19-O1-C2-C3 60°; O1-C2-C3-S4 -55°; C2-C3-S4-C5 -66°; C3-S4-C5-F6 77°; S10-C11-O12-C13 -65°; S4 on C5 equatorial; F6 on C5 axial; Br9 on C8 equatorial; O12 on C11 axial; N15 on C11 equatorial; S17 on C18 axial,0.9
3,H19-O1-C2-C3 77°; O1-C2-C3-S4 -78°; C2-C3-S4-C5 73°; C3-S4-C5-F6 -78°; S10-C11-O12-C13 -64°; S4 on C5 equatorial; F6 on C5 axial; Br9 on C8 equatorial; O12 on C11 axial; N15 on C11 equatorial; S17 on C18 axial,3.7
4,H19-O1-C2-C3 180°; O1-C2-C3-S4 -180°; C2-C3-S4-C5 -177°; C3-S4-C5-F6 59°; S10-C11-O12-C13 -64°; S4 on C5 equatorial; F6 on C5 axial; Br9 on C8 equatorial; O12 on C11 axial; N15 on C11 equatorial; S17 on C18 axial,12.6
5,H19-O1-C2-C3 58°; O1-C2-C3-S4 -55°; C2-C3-S4-C5 -67°; C3-S4-C5-F6 79°; S10-C11-O12-C13 155°; S4 on C5 equatorial; F6 on C5 axial; Br9 on C8 equatorial; O12 on C11 axial; N15 on C11 equatorial; S17 on C18 axial,15.7

### OCCS[C@]1(F)O[C@H](Br)S[C@@]2(OCBr)NCS[C@@H]12

conformer,shape,relative energy (kJ/mol)
1,H19-O1-C2-C3 59°; O1-C2-C3-S4 -75°; C2-C3-S4-C5 88°; C3-S4-C5-F6 39°; S10-C11-O12-C13 -103°; S4 on C5 equatorial; F6 on C5 axial; Br9 on C8 equatorial; O12 on C11 equatorial; N15 on C11 axial; S17 on C18 equatorial; hydrogen bond O1-H···O7 2.01 Å,0.0
2,H19-O1-C2-C3 85°; O1-C2-C3-S4 -177°; C2-C3-S4-C5 106°; C3-S4-C5-F6 -179°; S10-C11-O12-C13 -63°; S4 on C5 equatorial; F6 on C5 axial; Br9 on C8 equatorial; O12 on C11 equatorial; N15 on C11 axial; S17 on C18 equatorial,1.1
3,H19-O1-C2-C3 -73°; O1-C2-C3-S4 -178°; C2-C3-S4-C5 -62°; C3-S4-C5-F6 -162°; S10-C11-O12-C13 -62°; S4 on C5 equatorial; F6 on C5 axial; Br9 on C8 equatorial; O12 on C11 equatorial; N15 on C11 axial; S17 on C18 equatorial,2.3
4,H19-O1-C2-C3 77°; O1-C2-C3-S4 177°; C2-C3-S4-C5 93°; C3-S4-C5-F6 61°; S10-C11-O12-C13 -56°; S4 on C5 equatorial; F6 on C5 axial; Br9 on C8 equatorial; O12 on C11 equatorial; N15 on C11 axial; S17 on C18 equatorial,3.4
5,H19-O1-C2-C3 171°; O1-C2-C3-S4 175°; C2-C3-S4-C5 89°; C3-S4-C5-F6 57°; S10-C11-O12-C13 -56°; S4 on C5 equatorial; F6 on C5 axial; Br9 on C8 equatorial; O12 on C11 equatorial; N15 on C11 axial; S17 on C18 equatorial,4.4